A molecule relaxed and distorted: calculated positions (Å); atoms in the order of the SMILES, hydrogens last

# CC(=O)O[C@@H]1C(=O)NC(=O)[C@@H]1S

1.378 eV higher:
atom x y z
C1 2.868 -1.335 -0.723
C2 1.716 -0.406 -0.873
O3 1.374 0.209 -1.965
O4 1.144 -0.161 0.286
C5 0.013 0.718 0.119
C6 -0.459 1.198 1.498
O7 0.341 1.540 2.474
N8 -1.826 1.283 1.454
C9 -2.407 0.648 0.378
O10 -3.585 0.706 0.005
C11 -1.239 0.131 -0.517
S12 -1.310 -1.687 -0.118
H13 3.356 -1.595 -1.610
H14 3.595 -0.906 0.017
H15 2.469 -2.323 -0.224
H16 0.287 1.581 -0.463
H17 -2.307 1.624 2.218
H18 -1.458 0.354 -1.492
H19 -2.592 -1.823 -0.673

Relaxed:
atom x y z
C1 2.871 -1.349 -0.674
C2 1.749 -0.391 -0.903
O3 1.442 0.126 -1.942
O4 1.076 -0.156 0.257
C5 -0.013 0.730 0.124
C6 -0.422 1.225 1.510
O7 0.295 1.532 2.419
N8 -1.804 1.303 1.492
C9 -2.398 0.743 0.375
O10 -3.578 0.730 0.141
C11 -1.290 0.126 -0.465
S12 -1.307 -1.672 -0.186
H13 3.382 -1.536 -1.611
H14 3.562 -0.929 0.055
H15 2.478 -2.277 -0.264
H16 0.283 1.595 -0.472
H17 -2.337 1.674 2.263
H18 -1.421 0.345 -1.519
H19 -2.571 -1.815 -0.602